## Reaction energies (computed, gas phase, 298.15 K, from a machine-learned potential, ±0.5 kcal/mol)

| reaction | type | heat of reaction (kcal/mol) | ΔG (kcal/mol) |
| --- | --- | --- | --- |
| CC(F)CC#N + ClCl = CC(F)(Cl)CC#N + Cl | chlorination of a saturated carbon | -30.3 | -29.5 |